Conformers (computed, gas phase, atoms numbered as in the SMILES, hydrogens last, from a machine-learned potential, ±0.004 eV):

CN(C)c1cccc(C(=O)OCC=O)c1:

{"conformer": "1", "shape": "C1-N2-C4-C5 -165°; C7-C8-C9-O10 179°; C8-C9-O11-C12 -178°; C9-O11-C12-C13 -69°; O11-C12-C13-O14 177°", "energy_above_the_lowest_ev": 0.000}
{"conformer": "2", "shape": "C1-N2-C4-C5 18°; C7-C8-C9-O10 -179°; C8-C9-O11-C12 -178°; C9-O11-C12-C13 -68°; O11-C12-C13-O14 176°", "energy_above_the_lowest_ev": 0.000}
{"conformer": "3", "shape": "C1-N2-C4-C5 -163°; C7-C8-C9-O10 1°; C8-C9-O11-C12 -179°; C9-O11-C12-C13 -68°; O11-C12-C13-O14 177°", "energy_above_the_lowest_ev": 0.016}
{"conformer": "4", "shape": "C1-N2-C4-C5 -164°; C7-C8-C9-O10 5°; C8-C9-O11-C12 -175°; C9-O11-C12-C13 77°; O11-C12-C13-O14 1°", "energy_above_the_lowest_ev": 0.030}
{"conformer": "5", "shape": "C1-N2-C4-C5 -164°; C7-C8-C9-O10 179°; C8-C9-O11-C12 -180°; C9-O11-C12-C13 -180°; O11-C12-C13-O14 0°", "energy_above_the_lowest_ev": 0.065}

CN(C)c1cccc(C(=O)OCN)c1:

{"conformer": "1", "shape": "C1-N2-C4-C5 -20°; C7-C8-C9-O10 179°; C8-C9-O11-C12 -180°; C9-O11-C12-N13 -72°; O11-C12-N13-H26 -58°", "energy_above_the_lowest_ev": 0.000}
{"conformer": "2", "shape": "C1-N2-C4-C5 -19°; C7-C8-C9-O10 179°; C8-C9-O11-C12 -180°; C9-O11-C12-N13 179°; O11-C12-N13-H26 -61°", "energy_above_the_lowest_ev": 0.070}
{"conformer": "3", "shape": "C1-N2-C4-C5 -17°; C7-C8-C9-O10 0°; C8-C9-O11-C12 179°; C9-O11-C12-N13 -179°; O11-C12-N13-H26 -61°", "energy_above_the_lowest_ev": 0.087}

COC(=O)COC(=O)c1cccc(Br)c1:

{"conformer": "1", "shape": "C1-O2-C3-O4 0°; O2-C3-C5-O6 -174°; C3-C5-O6-C7 73°; C5-O6-C7-O8 4°; O6-C7-C9-C10 -176°", "energy_above_the_lowest_ev": 0.000}
{"conformer": "2", "shape": "C1-O2-C3-O4 1°; O2-C3-C5-O6 177°; C3-C5-O6-C7 -73°; C5-O6-C7-O8 -6°; O6-C7-C9-C10 176°", "energy_above_the_lowest_ev": 0.000}
{"conformer": "3", "shape": "C1-O2-C3-O4 3°; O2-C3-C5-O6 14°; C3-C5-O6-C7 70°; C5-O6-C7-O8 1°; O6-C7-C9-C10 -177°", "energy_above_the_lowest_ev": 0.023}
{"conformer": "4", "shape": "C1-O2-C3-O4 3°; O2-C3-C5-O6 14°; C3-C5-O6-C7 70°; C5-O6-C7-O8 1°; O6-C7-C9-C10 2°", "energy_above_the_lowest_ev": 0.028}
{"conformer": "5", "shape": "C1-O2-C3-O4 0°; O2-C3-C5-O6 179°; C3-C5-O6-C7 -180°; C5-O6-C7-O8 0°; O6-C7-C9-C10 0°", "energy_above_the_lowest_ev": 0.060}

COC(=O)COC(=O)c1cccc(C(=O)O)c1:

{"conformer": "1", "shape": "C1-O2-C3-O4 0°; O2-C3-C5-O6 -174°; C3-C5-O6-C7 73°; C5-O6-C7-O8 4°; O6-C7-C9-C10 -177°", "energy_above_the_lowest_ev": 0.000}
{"conformer": "2", "shape": "C1-O2-C3-O4 0°; O2-C3-C5-O6 -175°; C3-C5-O6-C7 73°; C5-O6-C7-O8 3°; O6-C7-C9-C10 -179°", "energy_above_the_lowest_ev": 0.005}
{"conformer": "3", "shape": "C1-O2-C3-O4 0°; O2-C3-C5-O6 -176°; C3-C5-O6-C7 73°; C5-O6-C7-O8 6°; O6-C7-C9-C10 4°", "energy_above_the_lowest_ev": 0.006}
{"conformer": "4", "shape": "C1-O2-C3-O4 0°; O2-C3-C5-O6 174°; C3-C5-O6-C7 -74°; C5-O6-C7-O8 -4°; O6-C7-C9-C10 -7°", "energy_above_the_lowest_ev": 0.022}
{"conformer": "5", "shape": "C1-O2-C3-O4 3°; O2-C3-C5-O6 12°; C3-C5-O6-C7 71°; C5-O6-C7-O8 3°; O6-C7-C9-C10 -176°", "energy_above_the_lowest_ev": 0.024}

COC(=O)COC(=O)c1cccc(C(C)=O)c1:

{"conformer": "1", "shape": "C1-O2-C3-O4 0°; O2-C3-C5-O6 175°; C3-C5-O6-C7 -73°; C5-O6-C7-O8 -5°; O6-C7-C9-C10 -3°", "energy_above_the_lowest_ev": 0.000}
{"conformer": "2", "shape": "C1-O2-C3-O4 -1°; O2-C3-C5-O6 -174°; C3-C5-O6-C7 73°; C5-O6-C7-O8 5°; O6-C7-C9-C10 -177°", "energy_above_the_lowest_ev": 0.006}
{"conformer": "3", "shape": "C1-O2-C3-O4 -1°; O2-C3-C5-O6 -176°; C3-C5-O6-C7 73°; C5-O6-C7-O8 4°; O6-C7-C9-C10 177°", "energy_above_the_lowest_ev": 0.027}

COC(=O)COC(=O)c1cccc(C(F)(F)F)c1:

{"conformer": "1", "shape": "C1-O2-C3-O4 0°; O2-C3-C5-O6 -178°; C3-C5-O6-C7 74°; C5-O6-C7-O8 6°; O6-C7-C9-C10 -177°", "energy_above_the_lowest_ev": 0.000}
{"conformer": "2", "shape": "C1-O2-C3-O4 0°; O2-C3-C5-O6 -175°; C3-C5-O6-C7 73°; C5-O6-C7-O8 4°; O6-C7-C9-C10 -176°", "energy_above_the_lowest_ev": 0.000}
{"conformer": "3", "shape": "C1-O2-C3-O4 -1°; O2-C3-C5-O6 -174°; C3-C5-O6-C7 73°; C5-O6-C7-O8 5°; O6-C7-C9-C10 6°", "energy_above_the_lowest_ev": 0.007}
{"conformer": "4", "shape": "C1-O2-C3-O4 -3°; O2-C3-C5-O6 -15°; C3-C5-O6-C7 -69°; C5-O6-C7-O8 -2°; O6-C7-C9-C10 177°", "energy_above_the_lowest_ev": 0.026}
{"conformer": "5", "shape": "C1-O2-C3-O4 4°; O2-C3-C5-O6 13°; C3-C5-O6-C7 69°; C5-O6-C7-O8 1°; O6-C7-C9-C10 -2°", "energy_above_the_lowest_ev": 0.034}